Computed isomers (isolated molecules, 298.15 K)

C3H4F3NO (±0.8 kJ/mol):

isomer: ΔH relative to the lowest isomer listed (kJ/mol)
C/C(=N/O)C(F)(F)F: 14
C/C(=N\O)C(F)(F)F: 0

C14H15ClN4O5 (±4 kJ/mol):

COc1c[nH]c(C(=O)COC(=O)[C@@H]2C[C@@]2(Cl)Oc2cn(C)nn2)c1: 201
COC(=O)c1n[nH]c(NC(=O)c2cc(CCO)cnc2Cl)c1OC: 0

C4H11P (±1 kJ/mol):

CC(C)CP: 33
C[P@@H]C(C)C: 21
CCP(C)C: 0

C11H17NO2 (±3 kJ/mol):

COc1ccc(CC[N+](C)(C)[O-])cc1: 326
CC[C@@](N)(O)Cc1ccc(OC)cc1: 59
CCCC(OC)(OC)c1ccncc1: 123
COc1ccc([C@@H](CN)CCO)cc1: 106
CCCOCOCc1ccc(N)cc1: 106
CC[C@@]1([C@@H](O)c2cc[nH]c2)CCOC1: 117
CC(C)CC(O)(O)c1ccc(N)cc1: 0
CC(C)(C)CNC(=O)Cc1ccco1: 38
COc1nc2c(o1)CC[C@@H]2C(C)(C)C: 117
C=C[C@@H](OC/C=C/C1CCC1)C(N)=O: 229
CC(=O)N[C@@H]1CCC(=O)[C@H](C2CC2)C1: 63
CO/C(Cc1ccco1)=N/CC(C)C: 155

C9H14BN3O2 (±1 kJ/mol):

CCOB(O)[C@@H]1c2nncnc2C[C@@H]1C: 4
CCOB(O)[C@@H]1c2nncnc2C[C@H]1C: 0

C8H6FN3O (±2 kJ/mol):

NC(=O)c1ccc2nc(F)[nH]c2c1: 20
[N-]=[N+]=NC(=O)Cc1ccc(F)cc1: 250
N#Cc1ccc(NC(=O)NF)cc1: 263
NC(=O)c1nc2ccc(F)cc2[nH]1: 0

C5H12N2O2Si (±0.8 kJ/mol):

C[Si](C)(C)C/N=C/[N+](=O)[O-]: 0
C[Si](C)(C)C/N=C\[N+](=O)[O-]: 2

C7H16O4S (±0.9 kJ/mol):

CC(C)C[C@@H](O)[C@H](O)S(C)(=O)=O: 0
CC(C)C[C@@H](O)[C@@H](O)S(C)(=O)=O: 10